Conformers (computed, isolated molecules, atoms numbered as in the SMILES, hydrogens last, ±0.4 kJ/mol)

**C#CC[C@@]1(C(=O)O[C@@H](Cl)OCS(C)(=O)=O)CCCO1**

conformer	shape	energy above the lowest (kJ/mol)
1	C2-C3-C4-C5 61°; C3-C4-C5-O6 58°; C4-C5-O7-C8 179°; C5-O7-C8-Cl9 161°; O7-C8-O10-C11 -50°	0.0
2	C2-C3-C4-C5 176°; C3-C4-C5-O6 106°; C4-C5-O7-C8 177°; C5-O7-C8-Cl9 93°; O7-C8-O10-C11 -59°	1.5
3	C2-C3-C4-C5 -57°; C3-C4-C5-O6 121°; C4-C5-O7-C8 175°; C5-O7-C8-Cl9 87°; O7-C8-O10-C11 -67°	3.2
4	C2-C3-C4-C5 -72°; C3-C4-C5-O6 4°; C4-C5-O7-C8 -175°; C5-O7-C8-Cl9 91°; O7-C8-O10-C11 -52°	7.0
5	C2-C3-C4-C5 -71°; C3-C4-C5-O6 -12°; C4-C5-O7-C8 168°; C5-O7-C8-Cl9 154°; O7-C8-O10-C11 -16°	10.2

**CC(=O)OCOC(=O)c1cccc([N+](=O)[O-])c1**

conformer	shape	energy above the lowest (kJ/mol)
1	C1-C2-O4-C5 178°; C2-O4-C5-O6 -81°; O4-C5-O6-C7 -82°; C5-O6-C7-O8 -3°; O6-C7-C9-C10 178°	0.0
2	C1-C2-O4-C5 -178°; C2-O4-C5-O6 178°; O4-C5-O6-C7 -81°; C5-O6-C7-O8 -2°; O6-C7-C9-C10 178°	4.1
3	C1-C2-O4-C5 -180°; C2-O4-C5-O6 80°; O4-C5-O6-C7 177°; C5-O6-C7-O8 -3°; O6-C7-C9-C10 -5°	4.3
4	C1-C2-O4-C5 -177°; C2-O4-C5-O6 178°; O4-C5-O6-C7 -80°; C5-O6-C7-O8 -2°; O6-C7-C9-C10 -3°	5.5

**CN(C)CC(=O)c1cccc(C#N)c1**

conformer	shape	energy above the lowest (kJ/mol)
1	C1-N2-C4-C5 64°; N2-C4-C5-O6 -122°; C4-C5-C7-C8 -180°	0.0
2	C1-N2-C4-C5 -66°; N2-C4-C5-O6 119°; C4-C5-C7-C8 2°	1.9
3	C1-N2-C4-C5 66°; N2-C4-C5-O6 0°; C4-C5-C7-C8 180°	6.8
4	C1-N2-C4-C5 66°; N2-C4-C5-O6 0°; C4-C5-C7-C8 0°	7.7

**C[S@@](=O)CC(=N)CC(=O)O**

conformer	shape	energy above the lowest (kJ/mol)
1	C1-S2-C4-C5 -60°; S2-C4-C5-N6 104°; C4-C5-C7-C8 125°; C5-C7-C8-O9 95°; C7-C8-O10-H19 3°; hydrogen bond O10-H···O3 1.72 Å	0.0
2	C1-S2-C4-C5 -54°; S2-C4-C5-N6 111°; C4-C5-C7-C8 -47°; C5-C7-C8-O9 -93°; C7-C8-O10-H19 -1°; hydrogen bond O10-H···O3 1.74 Å	6.6
3	C1-S2-C4-C5 -59°; S2-C4-C5-N6 109°; C4-C5-C7-C8 104°; C5-C7-C8-O9 24°; C7-C8-O10-H19 -180°	12.6
4	C1-S2-C4-C5 -58°; S2-C4-C5-N6 104°; C4-C5-C7-C8 -65°; C5-C7-C8-O9 8°; C7-C8-O10-H19 -179°	14.7
5	C1-S2-C4-C5 -57°; S2-C4-C5-N6 -36°; C4-C5-C7-C8 -66°; C5-C7-C8-O9 10°; C7-C8-O10-H19 -180°; hydrogen bond N6-H···O3 2.08 Å	14.8

**O=C1C[C@@H](Cc2ccccc2)CCN1C(F)(F)F**

conformer	shape	energy above the lowest (kJ/mol)
1	C3-C4-C5-C6 -175°; C4-C5-C6-C7 74°; C13-N14-C15-F16 29°	0.0
2	C3-C4-C5-C6 -65°; C4-C5-C6-C7 98°; C13-N14-C15-F16 91°	2.0
3	C3-C4-C5-C6 179°; C4-C5-C6-C7 66°; C13-N14-C15-F16 -28°	2.2
4	C3-C4-C5-C6 63°; C4-C5-C6-C7 89°; C13-N14-C15-F16 29°	2.6

**C=C[C@@H](OC/C=C/C(C)(C)C)SC**

conformer	shape	energy above the lowest (kJ/mol)
1	C1-C2-C3-O4 -3°; C2-C3-O4-C5 -160°; C3-O4-C5-C6 79°; O4-C5-C6-C7 9°; C6-C7-C8-C9 -121°	0.0
2	C1-C2-C3-O4 -6°; C2-C3-O4-C5 -166°; C3-O4-C5-C6 178°; O4-C5-C6-C7 124°; C6-C7-C8-C9 123°	0.9
3	C1-C2-C3-O4 -5°; C2-C3-O4-C5 -165°; C3-O4-C5-C6 -174°; O4-C5-C6-C7 3°; C6-C7-C8-C9 -120°	1.5
4	C1-C2-C3-O4 132°; C2-C3-O4-C5 -171°; C3-O4-C5-C6 61°; O4-C5-C6-C7 -114°; C6-C7-C8-C9 2°	5.8
5	C1-C2-C3-O4 11°; C2-C3-O4-C5 72°; C3-O4-C5-C6 -160°; O4-C5-C6-C7 124°; C6-C7-C8-C9 0°	10.7